**Calculated heats of reaction (isolated molecules, 298.15 K, ±2 kJ/mol)**

{"reaction": "CCc1cc(F)no1 + ClCl (chlorine) ⇌ CCc1onc(F)c1Cl + Cl (hydrogen chloride)", "type": "chlorination of the aromatic ring", "delta_h_kj_per_mol": -99}
{"reaction": "CCc1cc(F)no1 + O[N+](=O)[O-] (nitric acid) ⇌ CCc1onc(F)c1[N+](=O)[O-] + O (water)", "type": "nitration of the aromatic ring with nitric acid", "delta_h_kj_per_mol": -92}
{"reaction": "CCc1cc(F)no1 + C (methane) ⇌ CC (ethane) + Cc1cc(F)no1", "type": "exchange of groups with methane", "delta_h_kj_per_mol": 10}
{"reaction": "CCc1cc(F)no1 + ClCl (chlorine) ⇌ Fc1cc(CCCl)on1 + Cl (hydrogen chloride)", "type": "chlorination of a saturated carbon", "delta_h_kj_per_mol": -115}
{"reaction": "c1cc(C2CC2)on1 + ClCl (chlorine) ⇌ ClC1CC1c1ccno1 + Cl (hydrogen chloride)", "type": "chlorination of a saturated carbon", "delta_h_kj_per_mol": -119}
{"reaction": "c1cc(C2CC2)on1 + [H][H] (hydrogen) ⇌ CC(C)c1ccno1", "type": "opening of the three-membered ring with hydrogen", "delta_h_kj_per_mol": -158}
{"reaction": "c1cc(C2CC2)on1 + ClCl (chlorine) ⇌ Clc1cnoc1C1CC1 + Cl (hydrogen chloride)", "type": "chlorination of the aromatic ring", "delta_h_kj_per_mol": -104}
{"reaction": "c1cc(C2CC2)on1 + [H][H] (hydrogen) ⇌ CCCc1ccno1", "type": "opening of the three-membered ring with hydrogen", "delta_h_kj_per_mol": -153}
{"reaction": "CC(C)C(C)CC(N)=O + ClCl (chlorine) ⇌ CC(C)C(C)C(Cl)C(N)=O + Cl (hydrogen chloride)", "type": "chlorination of a saturated carbon", "delta_h_kj_per_mol": -127}
{"reaction": "CC(C)C(C)CC(N)=O + C (methane) ⇌ CC(C)C(C)C + CC(N)=O (acetamide)", "type": "exchange of groups with methane", "delta_h_kj_per_mol": 12}
{"reaction": "CC(C)C(C)CC(N)=O + C (methane) ⇌ CCC(C)C(C)C + NC=O (formamide)", "type": "exchange of groups with methane", "delta_h_kj_per_mol": 40}
{"reaction": "CC(C)C(C)CC(N)=O + ClCl (chlorine) ⇌ CC(C)C(C)(Cl)CC(N)=O + Cl (hydrogen chloride)", "type": "chlorination of a saturated carbon", "delta_h_kj_per_mol": -139}
{"reaction": "C1CC2NCNC2C1 + ClCl (chlorine) ⇌ ClC1CCC2NCNC12 + Cl (hydrogen chloride)", "type": "chlorination of a saturated carbon", "delta_h_kj_per_mol": -127}
{"reaction": "C1CC2NCNC2C1 + ClCl (chlorine) ⇌ ClC1CC2NCNC2C1 + Cl (hydrogen chloride)", "type": "chlorination of a saturated carbon", "delta_h_kj_per_mol": -124}
{"reaction": "C=C(C)CC(=O)O + BrBr (bromine) ⇌ CC(Br)(CBr)CC(=O)O", "type": "addition of bromine to the C=C bond", "delta_h_kj_per_mol": -120}
{"reaction": "C=C(C)CC(=O)O ⇌ C=C(C)C (isobutene) + O=C=O (carbon dioxide)", "type": "loss of carbon dioxide", "delta_h_kj_per_mol": -33}
{"reaction": "C=C(C)CC(=O)O + [H][H] (hydrogen) ⇌ CC(C)CC(=O)O", "type": "hydrogenation of the C=C bond", "delta_h_kj_per_mol": -123}
{"reaction": "C=C(C)CC(=O)O + CO (methanol) ⇌ C=C(C)CC(=O)OC + O (water)", "type": "esterification with methanol", "delta_h_kj_per_mol": -20}
{"reaction": "NCN1CC(F)CC1=O + ClCl (chlorine) ⇌ NC(Cl)N1CC(F)CC1=O + Cl (hydrogen chloride)", "type": "chlorination of a saturated carbon", "delta_h_kj_per_mol": -141}
{"reaction": "NCN1CC(F)CC1=O + ClCl (chlorine) ⇌ NCN1CC(F)C(Cl)C1=O + Cl (hydrogen chloride)", "type": "chlorination of a saturated carbon", "delta_h_kj_per_mol": -107}
{"reaction": "BrC1COOC1 + ClCl (chlorine) ⇌ ClC1OOCC1Br + Cl (hydrogen chloride)", "type": "chlorination of a saturated carbon", "delta_h_kj_per_mol": -126}
{"reaction": "BrC1COOC1 + ClCl (chlorine) ⇌ ClC1(Br)COOC1 + Cl (hydrogen chloride)", "type": "chlorination of a saturated carbon", "delta_h_kj_per_mol": -106}
{"reaction": "BrC1COOC1 + Cl (hydrogen chloride) ⇌ ClC1COOC1 + Br (hydrogen bromide)", "type": "exchange of bromine for chlorine", "delta_h_kj_per_mol": 7}
{"reaction": "BrC1COOC1 + N (ammonia) ⇌ NC1COOC1 + Br (hydrogen bromide)", "type": "exchange of bromine for amino", "delta_h_kj_per_mol": 10}
{"reaction": "CCNC(=S)NF + C (methane) ⇌ CC (ethane) + CNC(=S)NF", "type": "exchange of groups with methane", "delta_h_kj_per_mol": 19}
{"reaction": "CCNC(=S)NF + ClCl (chlorine) ⇌ CC(Cl)NC(=S)NF + Cl (hydrogen chloride)", "type": "chlorination of a saturated carbon", "delta_h_kj_per_mol": -122}
{"reaction": "CCNC(=S)NF + ClCl (chlorine) ⇌ FNC(=S)NCCCl + Cl (hydrogen chloride)", "type": "chlorination of a saturated carbon", "delta_h_kj_per_mol": -119}
{"reaction": "Fc1ncc[nH]1 + O[N+](=O)[O-] (nitric acid) ⇌ O=[N+]([O-])c1cnc(F)[nH]1 + O (water)", "type": "nitration of the aromatic ring with nitric acid", "delta_h_kj_per_mol": -113}
{"reaction": "Fc1ncc[nH]1 + ClCl (chlorine) ⇌ Fc1ncc(Cl)[nH]1 + Cl (hydrogen chloride)", "type": "chlorination of the aromatic ring", "delta_h_kj_per_mol": -106}
{"reaction": "Fc1ncc[nH]1 + ClCl (chlorine) ⇌ Fc1nc(Cl)c[nH]1 + Cl (hydrogen chloride)", "type": "chlorination of the aromatic ring", "delta_h_kj_per_mol": -112}
{"reaction": "Fc1ncc[nH]1 + O[N+](=O)[O-] (nitric acid) ⇌ O=[N+]([O-])c1c[nH]c(F)n1 + O (water)", "type": "nitration of the aromatic ring with nitric acid", "delta_h_kj_per_mol": -112}
{"reaction": "[N-]=[N+]=CCC(O)CCO ⇌ [N-]=[N+]=CC=CCCO + O (water)", "type": "loss of water", "delta_h_kj_per_mol": 29}
{"reaction": "[N-]=[N+]=CCC(O)CCO ⇌ [N-]=[N+]=CCC(=O)CCO + [H][H] (hydrogen)", "type": "loss of hydrogen from the alcohol", "delta_h_kj_per_mol": 64}
{"reaction": "[N-]=[N+]=CCC(O)CCO + C (methane) ⇌ CC(O)CC=[N+]=[N-] + CCO (ethanol)", "type": "exchange of groups with methane", "delta_h_kj_per_mol": 17}
{"reaction": "[N-]=[N+]=CCC(O)CCO + O (water) ⇌ OCCC(O)CCO + N#N (nitrogen)", "type": "exchange of diazo nitrogen for water", "delta_h_kj_per_mol": -246}
{"reaction": "CSCC(F)(F)F + C (methane) ⇌ CCSC + FC(F)F (fluoroform)", "type": "exchange of groups with methane", "delta_h_kj_per_mol": 32}
{"reaction": "CSCC(F)(F)F + ClCl (chlorine) ⇌ FC(F)(F)CSCCl + Cl (hydrogen chloride)", "type": "chlorination of a saturated carbon", "delta_h_kj_per_mol": -113}
{"reaction": "CSCC(F)(F)F + OO (hydrogen peroxide) ⇌ CS(=O)CC(F)(F)F + O (water)", "type": "oxidation of the sulfur atom with hydrogen peroxide", "delta_h_kj_per_mol": -204}
{"reaction": "CSCC(F)(F)F + C (methane) ⇌ CC(F)(F)F + CSC (dimethyl sulfide)", "type": "exchange of groups with methane", "delta_h_kj_per_mol": -1}
{"reaction": "CCC(=S)OC + C (methane) ⇌ CC (ethane) + COC(C)=S", "type": "exchange of groups with methane", "delta_h_kj_per_mol": 10}
{"reaction": "CCC(=S)OC + ClCl (chlorine) ⇌ COC(=S)C(C)Cl + Cl (hydrogen chloride)", "type": "chlorination of a saturated carbon", "delta_h_kj_per_mol": -116}
{"reaction": "CCC(=S)OC + ClCl (chlorine) ⇌ CCC(=S)OCCl + Cl (hydrogen chloride)", "type": "chlorination of a saturated carbon", "delta_h_kj_per_mol": -115}